## Conformers, computed (gas phase, atoms numbered as in the SMILES, hydrogens last, from a machine-learned potential, ±0.4 kJ/mol)

### Cc1ccncc1NCn1ccnn1

| conformer | shape | ΔE (kJ/mol) |
| --- | --- | --- |
| 1 | C6-C7-N8-C9 64°; C7-N8-C9-N10 61°; N8-C9-N10-C11 -92° | 0.0 |
| 2 | C6-C7-N8-C9 -107°; C7-N8-C9-N10 60°; N8-C9-N10-C11 -92° | 4.7 |
| 3 | C6-C7-N8-C9 11°; C7-N8-C9-N10 62°; N8-C9-N10-C11 52° | 7.2 |
| 4 | C6-C7-N8-C9 -17°; C7-N8-C9-N10 81°; N8-C9-N10-C11 42° | 7.5 |
| 5 | C6-C7-N8-C9 15°; C7-N8-C9-N10 177°; N8-C9-N10-C11 89° | 10.1 |

### CP(C)[C@@H]1CCCSNC1

| conformer | shape | ΔE (kJ/mol) |
| --- | --- | --- |
| 1 | C1-P2-C4-C5 -59° | 0.0 |
| 2 | C1-P2-C4-C5 -171° | 3.4 |
| 3 | C1-P2-C4-C5 -171° | 5.3 |
| 4 | C1-P2-C4-C5 -170° | 7.3 |
| 5 | C1-P2-C4-C5 64° | 7.8 |

### C=C[C@@H](O/C=C/P(C)C)N(C)C

| conformer | shape | ΔE (kJ/mol) |
| --- | --- | --- |
| 1 | C1-C2-C3-O4 2°; C2-C3-O4-C5 -85°; C3-O4-C5-C6 174°; C5-C6-P7-C8 -129°; C2-C3-N10-C11 -62° | 0.0 |
| 2 | C1-C2-C3-O4 -150°; C2-C3-O4-C5 -134°; C3-O4-C5-C6 -1°; C5-C6-P7-C8 -128°; C2-C3-N10-C11 163° | 8.6 |
| 3 | C1-C2-C3-O4 127°; C2-C3-O4-C5 -109°; C3-O4-C5-C6 177°; C5-C6-P7-C8 -130°; C2-C3-N10-C11 175° | 8.7 |
| 4 | C1-C2-C3-O4 122°; C2-C3-O4-C5 -82°; C3-O4-C5-C6 1°; C5-C6-P7-C8 130°; C2-C3-N10-C11 179° | 10.6 |